**Enthalpies of isomers, computed (isolated molecules, 298.15 K)**

C5H7N3O (±0.19 kcal/mol):

| isomer | enthalpy above the lowest of these (kcal/mol) |
| --- | --- |
| CC(=O)N[C@H]1N[C@@H]1C#N | 0.4 |
| CC(=O)N[C@H]1N[C@H]1C#N | 0.0 |

C8H13ClS (±0.2 kcal/mol):

| isomer | enthalpy above the lowest of these (kcal/mol) |
| --- | --- |
| C=C[C@H](S/C=C/Cl)C(C)C | 0.8 |
| C=C[C@H](S/C=C\Cl)C(C)C | 0.0 |

C15H17ClN2O3S (±0.9 kcal/mol):

| isomer | enthalpy above the lowest of these (kcal/mol) |
| --- | --- |
| CNc1c(Cl)ccc(NS(=O)(=O)c2ccccc2)c1CCO | 22.0 |
| Cc1cc(SCO)c([C@H](C)Cc2cnc(Cl)[nH]2)c(C(=O)O)c1 | 0.0 |

C7H15NO (±0.19 kcal/mol):

| isomer | enthalpy above the lowest of these (kcal/mol) |
| --- | --- |
| CC[C@H]1CCC[C@H](O)N1 | 0.9 |
| CC[C@H]1CCC[C@@H](O)N1 | 0.0 |

C5H6ClF3O2 (±0.2 kcal/mol):

| isomer | enthalpy above the lowest of these (kcal/mol) |
| --- | --- |
| O/C(=C/CCl)COC(F)(F)F | 1.8 |
| O/C(=C\CCl)COC(F)(F)F | 0.0 |

C10H15OP (±0.2 kcal/mol):

| isomer | enthalpy above the lowest of these (kcal/mol) |
| --- | --- |
| C=CO[C@H](C#CC)/C=C\P(C)C | 0.7 |
| C=CO[C@H](C#CC)/C=C/P(C)C | 0.0 |

C8H11ClO (±0.2 kcal/mol):

| isomer | enthalpy above the lowest of these (kcal/mol) |
| --- | --- |
| C=C[C@H]1CCC(=O)[C@@H](Cl)C1 | 1.2 |
| C=C[C@H]1CCC(=O)[C@H](Cl)C1 | 0.0 |

C12H12S (±0.2 kcal/mol):

| isomer | enthalpy above the lowest of these (kcal/mol) |
| --- | --- |
| CC#C/C=C(/c1cccs1)C1CC1 | 1.7 |
| CC#C/C=C(\c1cccs1)C1CC1 | 0.0 |